Computed reaction enthalpies from bond strengths (gas phase, 298.15 K, bond dissociation enthalpies in kJ/mol, ±2 kJ/mol)

CN(CN)C(=O)CCN + BrBr → CN(CN)C(=O)CBr + NCBr
Broken: C-C in CN(CN)C(=O)CCN 339.2, Br-Br in BrBr 192.5
Formed: C-Br in CN(CN)C(=O)CBr 272.8, C-Br in NCBr 285.1
ΔH = 531.7 - 557.9 = -26.2 kJ/mol